Enthalpies of isomers, computed (gas phase, 298.15 K, ±0.9 kJ/mol):

C9H15N3O2S

isomer: relative enthalpy (kJ/mol)
C=C(NC[C@@H]1S[C@@H]1O)[C@H]1N[C@H]1NC(C)=O: 0
C=C(NC[C@@H]1S[C@H]1O)[C@@H]1N[C@@H]1NC(C)=O: 16
C=C(NC[C@@H]1S[C@@H]1O)[C@@H]1N[C@@H]1NC(C)=O: 16
C=C(NC[C@@H]1S[C@@H]1O)[C@@H]1N[C@H]1NC(C)=O: 20

C5H7FO3S

C[S@@](=O)/C(O)=C\C(=O)CF: 0
C[S@@](=O)/C(O)=C/C(=O)CF: 2

C7H13F2N

C[C@@H]1CNC[C@@]1(C)C(F)F: 0
C[C@@H]1CNC[C@]1(C)C(F)F: 1

C6H8O2

C=C[C@@H](C=O)C(C)=O: 0
CC(=O)OC1=CCC1: 12
CC#CCOC(C)=O: 33
C#CCC(=O)[C@@H](C)O: 78
C#CCCC(=O)CO: 85
C=C[C@@H](C=O)[C@@H]1CO1: 119